## Enthalpies of homolysis of O=Cc1ccc(C2CC2)cn1 (calculated, gas phase, 298.15 K, from a machine-learned potential, ±0.5 kcal/mol)

{"bond": "C-C", "radicals_formed": "formyl radical, [CH]=O + [c]1ccc(C2CC2)cn1", "enthalpy_of_homolysis_kcal_per_mol": 95.0}
{"bond": "C-C", "radicals_formed": "O=Cc1cc[c]cn1 + [CH]1CC1", "enthalpy_of_homolysis_kcal_per_mol": 114.4}
{"bond": "C-H", "radicals_formed": "O=[C]c1ccc(C2CC2)cn1 + hydrogen atom, [H]", "enthalpy_of_homolysis_kcal_per_mol": 93.3}
{"bond": "C-H", "radicals_formed": "O=Cc1[c]cc(C2CC2)cn1 + hydrogen atom, [H]", "enthalpy_of_homolysis_kcal_per_mol": 114.8}
{"bond": "C-H", "radicals_formed": "O=Cc1c[c]c(C2CC2)cn1 + hydrogen atom, [H]", "enthalpy_of_homolysis_kcal_per_mol": 111.7}
{"bond": "C-H", "radicals_formed": "O=Cc1ccc([C]2CC2)cn1 + hydrogen atom, [H]", "enthalpy_of_homolysis_kcal_per_mol": 96.9}
{"bond": "C-H", "radicals_formed": "O=Cc1ccc(C2[CH]C2)cn1 + hydrogen atom, [H]", "enthalpy_of_homolysis_kcal_per_mol": 108.6}
{"bond": "C-H", "radicals_formed": "O=Cc1ccc(C2CC2)[c]n1 + hydrogen atom, [H]", "enthalpy_of_homolysis_kcal_per_mol": 106.8}